# Conformers of C=Cc1ccc2cc3c(P(C)C)cccc3cc2c1, computed (isolated molecules, atoms numbered as in the SMILES, hydrogens last, from a machine-learned potential, ±0.4 kJ/mol)

conformer	shape	ΔE (kJ/mol)
1	C1-C2-C3-C4 -1°; C8-C9-P10-C11 179°	0.0
2	C1-C2-C3-C4 -1°; C8-C9-P10-C11 -131°	4.7
3	C1-C2-C3-C4 157°; C8-C9-P10-C11 -78°	5.0
4	C1-C2-C3-C4 -156°; C8-C9-P10-C11 -78°	5.0